## Reaction thermochemistry, calculated (isolated molecules, 298.15 K, from a machine-learned potential, ±0.03 eV)

{"reaction": "COc1cccc2ccc(S)cc12 + chlorine (ClCl) = Sc1ccc2cccc(OCCl)c2c1 + hydrogen chloride (Cl)", "type": "chlorination of a saturated carbon", "delta_h_ev": -1.289, "gibbs_energy_of_reaction_ev": -1.255}
{"reaction": "CCCOc1cccc(O)c1 + chlorine (ClCl) = CC(Cl)COc1cccc(O)c1 + hydrogen chloride (Cl)", "type": "chlorination of a saturated carbon", "delta_h_ev": -1.333, "gibbs_energy_of_reaction_ev": -1.297}
{"reaction": "Cc1cccc(CCN)c1 + chlorine (ClCl) = Cc1cc(CCN)ccc1Cl + hydrogen chloride (Cl)", "type": "chlorination of the aromatic ring", "delta_h_ev": -1.317, "gibbs_energy_of_reaction_ev": -1.270}
{"reaction": "CS(=O)(=O)C1CCC(C(=O)O)C1 + methane (C) = CC1CCC(S(C)(=O)=O)C1 + formic acid (O=CO)", "type": "exchange of groups with methane", "delta_h_ev": 0.406, "gibbs_energy_of_reaction_ev": 0.314}
{"reaction": "Cc1ccc(COCC2CC2)cc1 + hydrogen ([H][H]) = Cc1ccc(COCC(C)C)cc1", "type": "opening of the three-membered ring with hydrogen", "delta_h_ev": -1.648, "gibbs_energy_of_reaction_ev": -1.302}
{"reaction": "C=CC(OCC=CO)S(C)(=O)=O + hydrogen chloride (Cl) = CC(Cl)C(OCC=CO)S(C)(=O)=O", "type": "addition of hydrogen chloride to the C=C bond", "delta_h_ev": -0.505, "gibbs_energy_of_reaction_ev": 0.001}
{"reaction": "C[Si](C)(C)CSC(=O)CC#N + chlorine (ClCl) = C[Si](C)(C)C(Cl)SC(=O)CC#N + hydrogen chloride (Cl)", "type": "chlorination of a saturated carbon", "delta_h_ev": -1.113, "gibbs_energy_of_reaction_ev": -1.107}
{"reaction": "COCNC(=O)NC[N+](=O)[O-] + chlorine (ClCl) = COC(Cl)NC(=O)NC[N+](=O)[O-] + hydrogen chloride (Cl)", "type": "chlorination of a saturated carbon", "delta_h_ev": -1.283, "gibbs_energy_of_reaction_ev": -1.268}